## Proton affinities, calculated (isolated molecules, 298.15 K, ±1.9 kJ/mol)

### CCCCCOC

ion formed: atom | proton affinity (kJ/mol)
CCCCC[OH+]C: O | 822.6

### CCCCCS

CCCCC[SH2+]: S | 803.4

### CCCCNC(C)=O

CCCCNC(C)=[OH+]: O | 904.2

### CCCOOC

CCC[OH+]OC: O | 781.6
CCCO[OH+]C: O | 768.2

### CCCS(C)=O

CCCS(C)=[OH+]: O | 898.3

### CN(C)CCCC(N)=O

C[NH+](C)CCCC(N)=O: N | 1019.6

### CN(C)CCCC=O

C[NH+](C)CCCC=O: N | 994.2

### CN(C)CCCCN

C[NH+](C)CCCCN: N | 1029.4

### CN(C)CCCCO

C[NH+](C)CCCCO: N | 997.0